# Geometry and vibrations (calculated, gas phase, Å, at the energy minimum)

## C/C(O)=C/c1ccccc1, C9H10O

Frequencies (harmonic, cm-1): 61, 98, 130, 187, 268, 329, 358, 411, 479, 499, 512, 599, 627, 650, 716, 756, 793, 854, 868, 912, 941, 993, 1006, 1017, 1030, 1051, 1068, 1100, 1170, 1175, 1201, 1231, 1315, 1336, 1366, 1389, 1431, 1480, 1481, 1498, 1532, 1622, 1651, 1726, 3046, 3112, 3152, 3171, 3176, 3188, 3190, 3196, 3209, 3776
Zero-point energy: 4.534 eV
Entropy at 298.15 K (vibrations below 60 cm^-1 counted as 60): 392.1 J/(mol K)
Rotational constants (GHz): 3.593, 0.759, 0.659

20
C/C(O)=C/c1ccccc1 C9H10O
C 2.002 -0.385 -0.051
H -0.527 -1.875 -0.104
H 4.022 0.078 -0.519
O 1.795 -1.138 -1.167
H 1.343 0.879 1.449
H 0.871 -1.058 -1.429
C -1.141 1.422 0.359
C 3.447 -0.342 0.306
H 3.817 -1.352 0.483
H 3.607 0.256 1.198
C -1.060 -0.933 -0.103
H -2.904 -1.831 -0.723
C -2.412 -0.913 -0.432
H -4.183 0.287 -0.616
H -3.044 2.366 0.103
C -0.396 0.238 0.283
C -2.491 1.440 0.039
C 1.034 0.254 0.623
H -0.647 2.333 0.667
C -3.132 0.273 -0.366

## C/C(O)=C\c1ccccc1, C9H10O

Frequencies (harmonic, cm-1): 56, 106, 120, 205, 280, 357, 363, 415, 429, 480, 494, 520, 627, 642, 710, 757, 824, 835, 860, 906, 933, 988, 1003, 1017, 1028, 1051, 1066, 1099, 1172, 1200, 1208, 1231, 1276, 1323, 1357, 1399, 1457, 1480, 1490, 1494, 1533, 1623, 1651, 1722, 3048, 3113, 3127, 3162, 3173, 3181, 3191, 3199, 3208, 3819
Zero-point energy: 4.526 eV
Entropy at 298.15 K (vibrations below 60 cm^-1 counted as 60): 392.5 J/(mol K)
Rotational constants (GHz): 3.467, 0.749, 0.647

20
C/C(O)=C\c1ccccc1 C9H10O
C 1.685 -0.771 -1.536
H 1.109 2.235 2.028
C -0.790 1.415 1.498
C -0.380 -0.146 -0.428
C -0.249 -2.178 -1.752
H 2.717 -0.551 -1.771
H 1.421 1.024 -0.401
C -1.189 0.760 0.398
H -0.728 -3.064 -2.145
H 1.654 -2.606 -2.654
H 1.102 0.475 1.828
C 1.088 -1.922 -2.037
H -2.226 0.878 0.094
H -2.012 -1.505 -0.735
H 0.359 1.224 3.255
C 0.957 0.113 -0.748
C 0.529 1.325 2.184
C -0.973 -1.298 -0.959
O -1.621 2.264 2.178
H -2.454 2.326 1.704

## NC(=O)C(=O)CCC(=O)C(F)(F)F, C6H6F3NO3

Frequencies (harmonic, cm-1): 17, 30, 39, 59, 103, 155, 195, 220, 249, 312, 326, 347, 394, 410, 432, 496, 527, 578, 594, 609, 635, 674, 736, 764, 790, 952, 975, 1021, 1062, 1091, 1118, 1184, 1198, 1244, 1264, 1332, 1369, 1415, 1432, 1442, 1456, 1606, 1766, 1785, 1818, 3059, 3072, 3104, 3115, 3601, 3744
Zero-point energy: 3.466 eV
Entropy at 298.15 K (vibrations below 60 cm^-1 counted as 60): 479.0 J/(mol K)
Rotational constants (GHz): 1.986, 0.358, 0.345

19
NC(=O)C(=O)CCC(=O)C(F)(F)F C6H6F3NO3
H 0.724 0.543 1.585
C 2.440 1.098 -0.485
O -0.247 -1.819 0.894
O 2.882 1.717 0.462
H -1.733 0.699 -0.266
C 0.977 0.635 -0.508
O 0.526 0.079 -1.484
F -3.488 -1.380 1.192
C -1.206 -1.140 0.645
C -2.558 -1.815 0.331
F -2.489 -3.128 0.417
H 0.161 2.019 0.859
H -1.831 0.690 1.482
H 2.645 0.237 -2.314
H 4.085 0.998 -1.679
C 0.178 0.936 0.727
C -1.221 0.366 0.637
N 3.116 0.753 -1.594
F -2.962 -1.489 -0.899

## O=CC/C=C/c1ccc(F)cc1, C10H9FO

Frequencies (harmonic, cm-1): 24, 55, 67, 119, 148, 205, 239, 309, 371, 387, 421, 439, 517, 552, 644, 687, 710, 732, 794, 826, 830, 864, 871, 915, 956, 976, 989, 1029, 1033, 1110, 1124, 1178, 1215, 1236, 1269, 1297, 1321, 1325, 1342, 1378, 1417, 1443, 1454, 1552, 1638, 1657, 1715, 1784, 2925, 3004, 3067, 3136, 3177, 3182, 3196, 3217, 3218
Zero-point energy: 4.419 eV
Entropy at 298.15 K (vibrations below 60 cm^-1 counted as 60): 438.8 J/(mol K)
Rotational constants (GHz): 3.084, 0.346, 0.317

21
O=CC/C=C/c1ccc(F)cc1 C10H9FO
C 1.283 -0.788 0.701
H 0.181 1.865 -2.043
O 1.798 -1.300 3.423
H -1.474 -0.914 0.760
C -1.928 1.541 -2.192
C 0.879 0.234 -0.058
C -2.998 0.845 -1.666
C -1.590 -0.242 -0.078
C -2.854 -0.044 -0.613
C -0.669 1.328 -1.643
C -0.475 0.431 -0.591
H -2.084 2.231 -3.007
H 1.603 0.995 -0.333
H 3.283 -0.050 0.972
F -4.222 1.043 -2.182
H 0.590 -1.572 0.980
H -3.721 -0.554 -0.222
C 2.676 -0.926 1.215
C 2.754 -1.151 2.704
H 3.778 -1.192 3.117
H 3.188 -1.780 0.756

## COC/C=C/N(C)CCC(C)=O, C9H17NO2

Frequencies (harmonic, cm-1): 27, 45, 57, 58, 89, 116, 155, 165, 176, 222, 236, 259, 311, 349, 375, 383, 437, 472, 480, 513, 601, 606, 762, 804, 820, 886, 935, 956, 965, 980, 989, 1048, 1079, 1103, 1111, 1147, 1156, 1180, 1191, 1211, 1220, 1246, 1263, 1316, 1324, 1373, 1379, 1394, 1399, 1409, 1425, 1458, 1462, 1471, 1472, 1483, 1490, 1492, 1493, 1498, 1514, 1527, 1703, 1774, 2973, 2990, 2999, 3030, 3038, 3056, 3064, 3077, 3084, 3088, 3108, 3114, 3127, 3134, 3163, 3166, 3180
Zero-point energy: 6.908 eV
Entropy at 298.15 K (vibrations below 60 cm^-1 counted as 60): 505.3 J/(mol K)
Rotational constants (GHz): 1.062, 0.675, 0.484

29
COC/C=C/N(C)CCC(C)=O C9H17NO2
H -0.360 0.432 -3.339
H 2.587 0.951 1.555
C 0.946 -0.549 2.820
H -1.910 -0.659 -1.592
H -0.788 -3.138 0.902
H -1.634 2.052 -2.287
H 0.618 -0.995 3.754
C -0.940 -1.054 -1.896
C -1.308 -2.478 0.214
H 1.852 -1.057 2.474
H 2.041 2.455 2.313
H 0.172 -0.682 2.061
C 1.709 1.489 1.935
H -2.099 -3.020 -0.305
O 1.195 0.814 3.076
H 0.988 -0.339 -2.505
H 1.712 0.395 -0.507
H -0.149 2.286 1.044
N 0.066 1.197 -1.468
C -0.014 0.065 -2.373
O 0.849 -2.102 -0.720
C -0.343 -1.895 -0.781
C -1.135 1.983 -1.322
C 0.707 1.657 0.839
H -1.784 -1.667 0.767
C 0.865 1.053 -0.350
H -1.838 1.563 -0.591
H -0.874 2.987 -0.993
H -1.132 -1.744 -2.724